Conformers (calculated, gas phase, atoms numbered as in the SMILES, hydrogens last, ±0.4 kJ/mol):

O=CCC(=O)OC(=O)CCCO:

{"conformer": "1", "shape": "O1-C2-C3-C4 -135°; C2-C3-C4-O5 -96°; C3-C4-O6-C7 -68°; C4-O6-C7-O8 -10°; O6-C7-C9-C10 -73°; hydrogen bond O12-H···O1 2.12 Å", "relative_energy_kj_per_mol": 0.00}
{"conformer": "2", "shape": "O1-C2-C3-C4 9°; C2-C3-C4-O5 127°; C3-C4-O6-C7 -21°; C4-O6-C7-O8 -24°; O6-C7-C9-C10 179°", "relative_energy_kj_per_mol": 7.67}
{"conformer": "3", "shape": "O1-C2-C3-C4 -143°; C2-C3-C4-O5 21°; C3-C4-O6-C7 -43°; C4-O6-C7-O8 -16°; O6-C7-C9-C10 -142°", "relative_energy_kj_per_mol": 8.07}
{"conformer": "4", "shape": "O1-C2-C3-C4 -12°; C2-C3-C4-O5 -128°; C3-C4-O6-C7 24°; C4-O6-C7-O8 23°; O6-C7-C9-C10 175°", "relative_energy_kj_per_mol": 10.25}
{"conformer": "5", "shape": "O1-C2-C3-C4 -12°; C2-C3-C4-O5 -128°; C3-C4-O6-C7 25°; C4-O6-C7-O8 25°; O6-C7-C9-C10 -173°", "relative_energy_kj_per_mol": 12.03}

O=Cc1nc(CO)cnc1Cl:

{"conformer": "1", "shape": "O1-C2-C3-N4 -179°; N4-C5-C6-O7 1°; C5-C6-O7-H15 -1°; hydrogen bond O7-H···N4 2.03 Å", "relative_energy_kj_per_mol": 0.00}
{"conformer": "2", "shape": "O1-C2-C3-N4 -180°; N4-C5-C6-O7 -180°; C5-C6-O7-H15 180°", "relative_energy_kj_per_mol": 1.31}
{"conformer": "3", "shape": "O1-C2-C3-N4 1°; N4-C5-C6-O7 -180°; C5-C6-O7-H15 180°", "relative_energy_kj_per_mol": 5.59}

c1ccc2c(c1)C[C@H]1CCNCC[C@H]1CS2:

{"conformer": "1", "shape": "differs in other angles", "relative_energy_kj_per_mol": 0.00}
{"conformer": "2", "shape": "differs in other angles", "relative_energy_kj_per_mol": 2.79}
{"conformer": "3", "shape": "differs in other angles", "relative_energy_kj_per_mol": 4.69}
{"conformer": "4", "shape": "differs in other angles", "relative_energy_kj_per_mol": 10.99}
{"conformer": "5", "shape": "differs in other angles", "relative_energy_kj_per_mol": 14.22}

N#CCc1ccc(CN)o1:

{"conformer": "1", "shape": "C2-C3-C4-C5 -1°; C6-C7-C8-N9 113°; C7-C8-N9-H17 -55°", "relative_energy_kj_per_mol": 0.00}
{"conformer": "2", "shape": "C2-C3-C4-C5 -115°; C6-C7-C8-N9 113°; C7-C8-N9-H17 -56°", "relative_energy_kj_per_mol": 1.65}
{"conformer": "3", "shape": "C2-C3-C4-C5 0°; C6-C7-C8-N9 15°; C7-C8-N9-H17 69°", "relative_energy_kj_per_mol": 3.41}
{"conformer": "4", "shape": "C2-C3-C4-C5 116°; C6-C7-C8-N9 117°; C7-C8-N9-H17 60°", "relative_energy_kj_per_mol": 6.81}

O=C(CC(F)F)Nc1ccnnc1NCc1cnc(F)cc1Br:

{"conformer": "1", "shape": "O1-C2-C3-C4 -103°; C2-C3-C4-F5 175°; O1-C2-N7-C8 2°; C2-N7-C8-C9 -26°; N12-C13-N14-C15 8°", "relative_energy_kj_per_mol": 0.00}
{"conformer": "2", "shape": "O1-C2-C3-C4 -50°; C2-C3-C4-F5 -69°; O1-C2-N7-C8 -2°; C2-N7-C8-C9 8°; N12-C13-N14-C15 -76°", "relative_energy_kj_per_mol": 4.04}
{"conformer": "3", "shape": "O1-C2-C3-C4 137°; C2-C3-C4-F5 -177°; O1-C2-N7-C8 9°; C2-N7-C8-C9 3°; N12-C13-N14-C15 -78°", "relative_energy_kj_per_mol": 6.69}
{"conformer": "4", "shape": "O1-C2-C3-C4 -34°; C2-C3-C4-F5 -71°; O1-C2-N7-C8 3°; C2-N7-C8-C9 8°; N12-C13-N14-C15 -97°", "relative_energy_kj_per_mol": 7.57}
{"conformer": "5", "shape": "O1-C2-C3-C4 82°; C2-C3-C4-F5 66°; O1-C2-N7-C8 -6°; C2-N7-C8-C9 -133°; N12-C13-N14-C15 5°; hydrogen bond N14-H···O1 1.91 Å", "relative_energy_kj_per_mol": 9.18}

NS(=O)(=O)c1ncnn1[C@H](F)C(=O)N1CCCCCC1:

{"conformer": "1", "shape": "H21-N1-S2-O3 -176°; N1-S2-C5-N6 -79°; N8-N9-C10-F11 -111°; N9-C10-C12-O13 -15°; C10-C12-N14-C15 -179°; hydrogen bond N1-H···O13 1.98 Å", "relative_energy_kj_per_mol": 0.00}
{"conformer": "2", "shape": "H21-N1-S2-O3 42°; N1-S2-C5-N6 74°; N8-N9-C10-F11 14°; N9-C10-C12-O13 2°; C10-C12-N14-C15 1°; hydrogen bond N1-H···O13 2.04 Å", "relative_energy_kj_per_mol": 12.13}
{"conformer": "3", "shape": "H21-N1-S2-O3 -177°; N1-S2-C5-N6 -79°; N8-N9-C10-F11 -107°; N9-C10-C12-O13 -22°; C10-C12-N14-C15 -179°; hydrogen bond N1-H···O13 2.01 Å", "relative_energy_kj_per_mol": 14.72}
{"conformer": "4", "shape": "H21-N1-S2-O3 -137°; N1-S2-C5-N6 -87°; N8-N9-C10-F11 101°; N9-C10-C12-O13 -90°; C10-C12-N14-C15 -15°", "relative_energy_kj_per_mol": 26.94}